## Reaction enthalpies from bond strengths, calculated (isolated molecules, 298.15 K, bond dissociation enthalpies in kJ/mol, machine-learned potential, ±2 kJ/mol)

O=C(CC1CO1)SCO + S (hydrogen sulfide) -> SCC1CO1 + O=CSCO; broken C-C in O=C(CC1CO1)SCO 341, S-H in S (hydrogen sulfide) 380; formed C-S in SCC1CO1 304, C-H in O=CSCO 376; ΔH 721 - 680 = 41 kJ/mol

C=C(COC=Cc1ccc(C)cc1)SC + C (methane) -> C=C(CC)SC + Cc1ccc(C=CO)cc1; broken C-O in C=C(COC=Cc1ccc(C)cc1)SC 176, C-H in C (methane) 438; formed C-C in C=C(CC)SC 320, O-H in Cc1ccc(C=CO)cc1 320; ΔH 614 - 640 = -26 kJ/mol